# Bonds broken and formed, calculated (gas phase, 298.15 K, bond dissociation enthalpies in kJ/mol, machine-learned potential, ±2 kJ/mol)

NNC1CCC2COC2COC1 + hydrogen chloride, Cl -> NNC1CCC2C(Cl)OC2COC1 + hydrogen, [H][H]: ΔH 49.3 kJ/mol
  broken: C-H in NNC1CCC2COC2COC1 409.5, Cl-H in hydrogen chloride, Cl 431.1
  formed: C-Cl in NNC1CCC2C(Cl)OC2COC1 355.9, H-H in hydrogen, [H][H] 435.4